# Enthalpies of homolysis (computed, isolated molecules, 298.15 K, ±2 kJ/mol)

## C=CS(=O)(=O)CCC

| bond | radicals formed | enthalpy of homolysis (kJ/mol) |
| --- | --- | --- |
| C-S | [CH]=C + CCC[S](=O)=O | 332.4 |
| C-S | C=C[S](=O)=O + [CH2]CC | 302.6 |
| C-C | [CH2]S(=O)(=O)C=C + [CH2]C | 386.1 |
| C-C | [CH2]CS(=O)(=O)C=C + [CH3] | 373.7 |
| C-H | [CH]=CS(=O)(=O)CCC + [H] | 464.3 |
| C-H | C=[C]S(=O)(=O)CCC + [H] | 465.2 |
| C-H | C=CS(=O)(=O)[CH]CC + [H] | 417.6 |
| C-H | C=CS(=O)(=O)C[CH]C + [H] | 407.7 |
| C-H | [CH2]CCS(=O)(=O)C=C + [H] | 426.1 |

## O=C(O)C(Br)Cc1ccc(F)cc1

| bond | radicals formed | enthalpy of homolysis (kJ/mol) |
| --- | --- | --- |
| C-O | O=[C]C(Br)Cc1ccc(F)cc1 + [OH] | 455.1 |
| C-C | O=[C]O + Fc1ccc(C[CH]Br)cc1 | 372.8 |
| C-Br | O=C(O)[CH]Cc1ccc(F)cc1 + [Br] | 259.2 |
| C-C | O=C(O)[CH]Br + [CH2]c1ccc(F)cc1 | 303.9 |
| C-C | [CH2]C(Br)C(=O)O + Fc1cc[c]cc1 | 428.0 |
| C-F | O=C(O)C(Br)Cc1cc[c]cc1 + [F] | 529.7 |
| O-H | [O]C(=O)C(Br)Cc1ccc(F)cc1 + [H] | 463.6 |
| C-H | O=C(O)[C](Br)Cc1ccc(F)cc1 + [H] | 380.9 |
| C-H | O=C(O)C(Br)[CH]c1ccc(F)cc1 + [H] | 369.4 |
| C-H | O=C(O)C(Br)Cc1[c]cc(F)cc1 + [H] | 471.9 |
| C-H | O=C(O)C(Br)Cc1c[c]c(F)cc1 + [H] | 482.1 |